A relaxed molecule: calculated positions (Å); atoms in no particular order

H1: at (0.629, -0.133, -1.837)
H2: at (-0.897, -1.516, -0.512)
H3: at (1.116, -1.846, -1.818)
H4: at (-3.214, -0.716, -0.432)
O5: at (-2.157, 0.882, -1.032)
C6: at (-3.020, 0.586, 1.211)
O7: at (-0.209, 1.144, 0.949)
C8: at (1.218, -0.749, 1.111)
H9: at (1.676, -0.302, 1.995)
H10: at (-1.499, 1.477, -0.656)
H11: at (-1.492, -1.608, 1.141)
H12: at (3.187, 1.578, 0.601)
H13: at (3.316, 1.484, -1.156)
C14: at (-1.225, -0.917, 0.339)
H15: at (1.068, -1.814, 1.291)
H16: at (2.127, -0.654, -2.620)
C17: at (-2.433, -0.069, -0.029)
C18: at (2.682, 1.237, -0.303)
C19: at (1.475, -0.819, -1.763)
O20: at (-3.130, 0.016, 2.268)
P21: at (2.490, -0.583, -0.248)
H22: at (1.731, 1.761, -0.393)
C23: at (-0.077, -0.063, 0.824)
H24: at (-3.365, 1.624, 1.067)

Bonds of each atom but hydrogen, with their lengths:
O5: H10 0.964, C17 1.409
C6: C17 1.520, O20 1.206, H24 1.103
O7: C23 1.221
C8: H9 1.091, H15 1.090, P21 1.869, C23 1.493
C14: H2 1.091, H11 1.092, C17 1.521, C23 1.511
C17: H4 1.091, O5 1.409, C6 1.520, C14 1.521
C18: H12 1.090, H13 1.091, P21 1.831, H22 1.090
C19: H1 1.092, H3 1.089, H16 1.089, P21 1.839
O20: C6 1.206
P21: C8 1.869, C18 1.831, C19 1.839
C23: O7 1.221, C8 1.493, C14 1.511

Double bonds: C6=O20, O7=C23

C17 [C@H]: H4, O5, C6 anticlockwise seen from C14

SMILES: CP(C)CC(=O)C[C@H](O)C=O

Atoms in the order of the SMILES: C18, P21, C19, C8, C23, O7, C14, C17, O5, C6, O20